**Calculated geometry (isolated molecules, Å, at the energy minimum)**

26
C9H13N3O
H 3.2127 -0.7806 -1.5485
H -3.5842 2.4047 3.2311
H 2.7581 0.6068 -0.5524
O -1.7294 0.6833 3.3329
C -1.3768 1.5952 -1.1921
N -1.9680 1.8146 -0.0177
C 1.2225 -0.9237 -0.7277
N -0.3835 0.7505 -1.4409
H 2.4921 -2.3635 0.2340
H 2.0498 -1.0202 1.2845
H 0.4160 -1.3844 -2.6868
C -2.1193 1.3005 2.3589
H -3.3633 2.6697 1.5125
N -3.1171 2.2046 2.3676
C -1.4929 1.0966 1.0019
C 1.6801 -1.6907 0.5081
H -1.7475 2.1676 -2.0321
H -0.1236 -0.3644 1.7250
H 2.0873 0.4331 -2.1799
C -0.4595 0.1851 0.8609
H -0.0969 -2.5087 -1.4208
C 0.7378 -1.9128 -1.7919
C 2.3930 -0.1104 -1.2884
C 0.0882 0.0315 -0.4099
H 1.5499 -2.5906 -2.0563
H 0.8747 -2.2938 0.9280
SMILES: CC(C)(C)c1cc(C(N)=O)ncn1

23
C8H11N3O
O -1.1679 1.4923 -3.8114
C 0.5310 -1.8753 1.2711
H 1.4177 -2.2517 1.7812
C -2.0444 1.4272 -2.9846
C -0.5528 0.5050 -1.1808
N -1.5843 0.0712 0.9010
H 1.8124 -1.0394 -1.0146
H 1.2439 1.4837 1.7157
N -2.8722 0.9162 -0.8068
H -0.3129 -1.9163 1.9562
N -2.7438 0.4853 0.4395
H 0.2231 0.4374 2.7118
C -0.4790 0.0673 0.1291
C 1.0628 0.4524 2.0205
H 2.8535 -0.7716 0.3796
H -3.0816 1.7301 -3.1873
H 2.1870 0.6088 -0.4861
H 1.9509 0.0884 2.5373
C 0.7784 -0.4368 0.8058
H 0.2873 0.5323 -1.8578
H 0.3214 -2.5287 0.4233
C -1.8018 0.9257 -1.5997
C 1.9714 -0.4036 -0.1429
SMILES: CC(C)(C)c1cc(C=O)nnn1

36
C15H19NO
H 1.0778 3.1522 2.9424
H 3.2661 2.4009 2.1404
C 1.2415 -2.9646 -0.2408
H -3.0863 0.9007 -0.4273
H 0.4435 3.2511 -0.0873
C -2.7655 -0.0566 -0.8413
C 0.5979 2.2806 2.4956
C 1.4407 2.9571 0.2376
H -3.9084 0.5360 -2.5577
H -1.3302 -4.5017 -1.7853
H 2.3281 -0.7719 0.8473
H -1.1342 1.6938 0.3062
H -0.4241 2.5551 2.2381
O -3.1686 -1.2997 -2.9294
H 2.0068 2.6529 -0.6432
N -1.3631 -2.5574 -1.1683
H -3.4150 -0.8269 -0.4214
H 2.2528 -3.1128 0.1151
H -2.1664 0.5124 -2.8345
H -2.6161 -1.9125 -2.4185
C 1.3905 1.8216 1.2663
C 0.6346 -1.6987 -0.0891
C -2.9947 -0.0235 -2.3559
C -1.3406 -0.2792 -0.4041
H 2.8415 0.7210 2.4601
H 3.4377 1.1995 0.8630
C -0.6897 -1.5394 -0.5631
H 0.9752 -4.9623 -0.9708
C 1.3150 -0.6082 0.5076
H 0.5575 1.4890 3.2442
C -0.7628 -3.7214 -1.2935
C 0.5441 -3.9813 -0.8372
H 1.9249 3.8326 0.6724
C 2.8179 1.5076 1.7054
C 0.7055 0.6123 0.6441
C -0.6338 0.7415 0.1829
SMILES: CC(C)(C)c1cc(CCO)c2ncccc2c1

29
C10H16N2O
H -2.1717 -2.3538 -1.4944
C 0.5896 0.0100 -0.6112
C -0.1778 -0.4811 0.4456
H 2.2138 0.4650 1.6330
C 1.9727 1.3406 1.0287
H 3.8612 1.0076 -0.8939
H 0.5601 2.7470 -0.8434
C -3.2333 -0.8964 1.5602
H 2.8104 2.0337 1.1018
H -3.8660 -1.3082 2.3433
O -4.0885 -0.6476 0.4619
H 2.2891 2.9411 -1.1530
H -2.7954 0.0343 1.9340
H 0.0299 -0.1886 1.4654
H -1.5579 -2.1023 2.1335
H 1.2834 2.0119 -2.2793
C 1.7517 0.9754 -0.4356
N -0.6408 -1.1822 -2.1669
N 0.3461 -0.3437 -1.8798
C 3.0205 0.3193 -0.9877
C -2.1247 -1.8920 1.2246
H -2.5834 -2.8219 0.8884
H 3.2601 -0.5900 -0.4348
C -1.2096 -1.3585 0.1644
H 2.8904 0.0607 -2.0361
C 1.4499 2.2489 -1.2311
C -1.3902 -1.6732 -1.1820
H 1.0988 1.8311 1.4600
H -3.5884 -0.1873 -0.2159
SMILES: CC(C)(C)c1cc(CCO)cnn1

41
C16H21NO3
H -1.7738 3.4822 1.8541
O -0.2210 -2.4190 0.3058
O 0.6056 -3.7486 -2.2791
H -4.3932 2.1069 -0.3765
C -3.3719 1.2590 2.0258
C -0.0509 1.6133 0.6290
C -0.1298 -1.0758 0.3922
C 3.5239 0.7179 1.1774
H 3.1923 -1.8701 -1.5843
H -1.8646 3.6937 0.0992
H -3.6093 0.1999 1.9377
C -1.3070 0.9933 0.6540
H 1.7902 -2.8195 0.6731
H 0.7180 -4.1782 0.2883
C 2.4223 -2.4722 -2.0358
H -2.2546 -0.9524 0.5291
O 3.8128 -0.5308 0.5776
C 1.1518 -3.5575 -3.5067
H -3.3277 3.7752 1.0762
N 1.0547 -0.4920 0.3615
C 0.9793 -3.1550 0.0315
H 2.3947 2.5087 0.7824
C -2.3693 3.2677 0.9665
C -2.6094 1.7698 0.7988
H 0.0460 2.6835 0.7227
H -3.7030 0.4967 -0.5940
C 2.2653 -2.7902 -3.4225
H -2.7851 1.4005 2.9334
C 1.0953 0.8510 0.4749
H 0.6394 -4.0268 -4.3258
H -4.3087 1.8071 2.1332
C -1.3354 -0.3862 0.5272
C 2.4583 1.4870 0.4056
H 2.7730 1.5411 -0.6399
C -3.4591 1.5494 -0.4576
H 3.2003 0.5831 2.2156
H -2.9299 1.8920 -1.3469
H 2.8946 -2.4869 -4.2397
H 2.9413 -0.9289 0.4370
C 1.3922 -3.0754 -1.3889
H 4.4521 1.2866 1.1878
SMILES: CC(C)(C)c1cc(CCO)nc(OCc2ccco2)c1

37
C12H18BN3O3
H -1.6923 0.9343 -1.6218
C 4.0191 -0.1720 1.3597
C -5.3933 -0.1212 -2.6169
C -1.7648 0.5976 -0.5883
H 5.0867 -0.2932 1.1731
N -6.1171 -0.2968 -1.5674
H 3.6650 -1.0344 1.9224
O -4.0607 -0.2449 -2.4195
H 3.8730 0.7141 1.9755
B -0.8718 0.4657 2.4876
N -0.0755 0.3513 1.2720
C 3.8187 1.1707 -0.7346
C 1.8054 0.1344 0.2499
H 0.6984 0.2754 3.5357
C -2.5737 -0.7072 -0.5381
H -2.2946 1.3634 -0.0238
C 0.8007 0.2900 -0.7434
H 3.3179 1.2834 -1.6964
C 3.2838 -0.0438 0.0300
H -5.7159 0.1067 -3.6168
H -2.6632 -1.0442 0.4927
H 4.5772 -1.4404 -0.9966
H -2.6243 0.7099 3.2452
H 0.9237 0.3060 -1.8127
H 2.9989 -1.2444 -1.7643
H -5.4845 -0.7557 0.4506
H 3.1438 -2.1889 -0.2792
O -0.2483 0.3977 3.6841
C -5.1877 -0.5640 -0.5646
C -0.3794 0.4285 -0.0625
C 3.5119 -1.3076 -0.8043
H 3.6651 2.0854 -0.1622
N 1.2738 0.1729 1.4559
H 4.8873 1.0545 -0.9196
H -2.0467 -1.4810 -1.0993
C -3.9399 -0.5346 -1.0825
O -2.2169 0.6323 2.3803
SMILES: CC(C)(C)c1cc(CCc2cnco2)n(B(O)O)n1